Calculated proton affinities (isolated molecules, 298.15 K, machine-learned potential, ±2 kJ/mol)

**NC(=O)C1CC(F)CO1**

| ion formed | atom | proton affinity (kJ/mol) |
| --- | --- | --- |
| NC(=[OH+])C1CC(F)CO1 | O | 888 |

**NC(=O)C1CC(O)CO1**

| ion formed | atom | proton affinity (kJ/mol) |
| --- | --- | --- |
| NC(=[OH+])C1CC(O)CO1 | O | 914 |